Bond strengths, computed (gas phase, 298.15 K, from a machine-learned potential, ±0.02 eV)

NCCc1c[nH]cn1

bond,radicals formed,bond dissociation enthalpy (eV)
C-H,NCCc1[c][nH]cn1 + hydrogen atom ([H]),5.230
C-H,NCCc1c[nH][c]n1 + hydrogen atom ([H]),5.050
C-C,[CH2]CN + [c]1c[nH]cn1,4.779
N-H,[NH]CCc1c[nH]cn1 + hydrogen atom ([H]),4.343
N-H,NCCC1=C[N]C=N1 + hydrogen atom ([H]),4.034
C-H,N[CH]Cc1c[nH]cn1 + hydrogen atom ([H]),3.962
C-H,NC[CH]c1c[nH]cn1 + hydrogen atom ([H]),3.921
C-N,amino radical ([NH2]) + [CH2]Cc1c[nH]cn1,3.777
C-C,[CH2]N + [CH2]c1c[nH]cn1,3.146

COC(=O)c1ccccc1C=O

bond,radicals formed,bond dissociation enthalpy (eV)
C-H,COC(=O)c1ccc[c]c1C=O + hydrogen atom ([H]),4.991
C-H,COC(=O)c1[c]cccc1C=O + hydrogen atom ([H]),4.928
C-H,COC(=O)c1c[c]ccc1C=O + hydrogen atom ([H]),4.905
C-H,COC(=O)c1cc[c]cc1C=O + hydrogen atom ([H]),4.897
C-C,CO[C]=O + O=Cc1[c]cccc1,4.509
C-H,[CH2]OC(=O)c1ccccc1C=O + hydrogen atom ([H]),4.312
C-O,methoxy radical (C[O]) + O=[C]c1ccccc1C=O,4.281
C-C,COC(=O)c1[c]cccc1 + formyl radical ([CH]=O),4.145
C-H,COC(=O)c1ccccc1[C]=O + hydrogen atom ([H]),3.890
C-O,methyl radical ([CH3]) + [O]C(=O)c1ccccc1C=O,3.791

CSc1cc2cccc(C)c2[nH]1

bond,radicals formed,bond dissociation enthalpy (eV)
C-H,CSc1[c]c2cccc(C)c2[nH]1 + hydrogen atom ([H]),5.208
C-H,CSc1cc2[c]ccc(C)c2[nH]1 + hydrogen atom ([H]),4.917
C-H,CSc1cc2cc[c]c(C)c2[nH]1 + hydrogen atom ([H]),4.897
C-H,CSc1cc2c[c]cc(C)c2[nH]1 + hydrogen atom ([H]),4.897
C-C,CSc1cc2ccc[c]c2[nH]1 + methyl radical ([CH3]),4.549
C-H,[CH2]Sc1cc2cccc(C)c2[nH]1 + hydrogen atom ([H]),4.102
C-S,C[S] + Cc1cccc2c[c][nH]c12,4.050
N-H,CSC1=Cc2cccc(C)c2[N]1 + hydrogen atom ([H]),3.895
C-H,[CH2]c1cccc2cc(SC)[nH]c12 + hydrogen atom ([H]),3.853
C-S,methyl radical ([CH3]) + Cc1cccc2cc([S])[nH]c12,2.541

C#Cn1nc(SC)c(C=Cn2cccn2)c1B(O)O

bond,radicals formed,bond dissociation enthalpy (eV)
B-O,C#Cn1nc(SC)c(C=Cn2cccn2)c1[B]O + hydroxyl radical ([OH]),6.415
C-B,C#Cn1[c]c(C=Cn2cccn2)c(SC)n1 + O[B]O,5.525
C-C,C#Cn1nc(SC)[c]c1B(O)O + [CH]=Cn1cccn1,5.446
C-H,C#Cn1nc(SC)c(C=Cn2c[c]cn2)c1B(O)O + hydrogen atom ([H]),5.244
C-H,[C]#Cn1nc(SC)c(C=Cn2cccn2)c1B(O)O + hydrogen atom ([H]),5.216
C-H,C#Cn1nc(SC)c(C=Cn2[c]ccn2)c1B(O)O + hydrogen atom ([H]),5.146
C-H,C#Cn1nc(SC)c(C=Cn2cc[c]n2)c1B(O)O + hydrogen atom ([H]),5.090
O-H,C#Cn1nc(SC)c(C=Cn2cccn2)c1B([O])O + hydrogen atom ([H]),5.017
C-H,C#Cn1nc(SC)c(C=[C]n2cccn2)c1B(O)O + hydrogen atom ([H]),4.833
C-N,[CH]=Cc1c(SC)nn(C#C)c1B(O)O + C1=C[N]N=C1,4.732
C-N,[C]#C + CSC1=N[N]C(B(O)O)=C1C=Cn1cccn1,4.652
C-H,C#Cn1nc(SC)c([C]=Cn2cccn2)c1B(O)O + hydrogen atom ([H]),4.482
C-H,C#Cn1nc(S[CH2])c(C=Cn2cccn2)c1B(O)O + hydrogen atom ([H]),4.148
C-S,C#Cn1n[c]c(C=Cn2cccn2)c1B(O)O + C[S],4.032
C-S,C#Cn1nc([S])c(C=Cn2cccn2)c1B(O)O + methyl radical ([CH3]),3.029

ON=CC1CCCC1

bond,radicals formed,bond dissociation enthalpy (eV)
C-H,ON=[C]C1CCCC1 + hydrogen atom ([H]),4.514
C-H,ON=CC1[CH]CCC1 + hydrogen atom ([H]),4.232
C-H,ON=CC1C[CH]CC1 + hydrogen atom ([H]),4.216
C-C,[CH]=NO + [CH]1CCCC1,4.073
O-H,[O]N=CC1CCCC1 + hydrogen atom ([H]),3.655
C-H,ON=C[C]1CCCC1 + hydrogen atom ([H]),3.526
N-O,hydroxyl radical ([OH]) + [N]=CC1CCCC1,2.671

CC(Cl)CC#N

bond,radicals formed,bond dissociation enthalpy (eV)
C-C,[CH2]C(C)Cl + [C]#N,5.179
C-H,[CH2]C(Cl)CC#N + hydrogen atom ([H]),4.440
C-H,C[C](Cl)CC#N + hydrogen atom ([H]),4.219
C-H,CC(Cl)[CH]C#N + hydrogen atom ([H]),4.078
C-C,methyl radical ([CH3]) + N#CC[CH]Cl,3.922
C-Cl,C[CH]CC#N + chlorine atom ([Cl]),3.678
C-C,C[CH]Cl + [CH2]C#N,3.490